Calculated positions (Å) and forces (kJ/mol/Å, ±0.9), distorted molecules. Atoms in the order of the SMILES, hydrogens last

## CC(=O)N/C=C/C1CC1

Energy above the relaxed shape: 36.3 kJ/mol

atom	x (Å)	y (Å)	z (Å)	Fx (kJ/mol/Å)	Fy (kJ/mol/Å)	Fz (kJ/mol/Å)
C1	3.279	-0.813	1.933	-418.3	136.0	403.6
C2	2.241	0.070	1.284	-6.0	2.6	11.3
O3	2.259	1.282	1.366	0.0	-1.2	-3.1
N4	1.287	-0.605	0.569	-0.7	1.7	-2.4
C5	0.279	0.045	-0.143	-1.5	2.2	-1.5
C6	-0.667	-0.590	-0.839	3.5	-2.7	3.0
C7	-1.750	0.098	-1.576	-1.4	0.9	0.1
C8	-3.105	0.262	-0.933	0.6	0.7	0.7
C9	-2.224	1.460	-1.164	-2.1	-2.3	-2.0
H10	3.743	-0.264	2.745	-9.0	0.2	5.6
H11	3.952	-1.032	1.287	439.9	-143.1	-421.4
H12	2.849	-1.739	2.310	-5.7	4.8	5.8
H13	1.321	-1.608	0.549	-0.2	-1.7	0.5
H14	0.339	1.121	-0.076	0.1	-1.5	0.3
H15	-0.661	-1.676	-0.874	-0.5	1.8	-0.9
H16	-1.777	-0.103	-2.639	0.4	-0.6	-1.2
H17	-3.979	0.143	-1.554	-0.1	0.0	0.4
H18	-3.206	-0.086	0.084	-0.1	0.6	-1.1
H19	-2.503	2.151	-1.944	0.1	0.2	0.0
H20	-1.770	1.913	-0.297	1.2	1.4	2.1

## C[Si](C)(C)C/N=C/[N+](=O)[O-]

Energy above the relaxed shape: 111.7 kJ/mol

atom	x (Å)	y (Å)	z (Å)	Fx (kJ/mol/Å)	Fy (kJ/mol/Å)	Fz (kJ/mol/Å)
C1	-0.872	-0.209	2.123	-293.1	-179.5	-7.7
Si2	-1.096	-0.032	0.310	166.6	35.9	-37.7
C3	-2.671	0.765	-0.192	-43.0	-2.5	-31.3
C4	-0.762	-1.618	-0.607	241.7	96.9	-42.7
C5	0.369	1.170	-0.219	-652.9	360.8	-201.0
N6	1.545	0.712	0.089	351.9	-125.3	291.8
C7	2.276	0.328	-0.796	296.2	-154.4	-413.5
N8	3.655	-0.313	-0.513	34.6	-49.2	-227.8
O9	4.035	-0.470	0.601	-10.5	19.3	190.8
O10	4.332	-0.694	-1.507	-161.9	91.2	64.3
H11	-1.676	-1.001	2.471	157.8	143.2	-33.3
H12	0.094	-0.528	2.378	121.6	-51.4	38.7
H13	-1.092	0.721	2.585	-19.7	74.5	62.7
H14	-2.795	1.756	0.261	-18.3	-34.6	9.1
H15	-3.509	0.083	0.039	17.4	53.1	3.3
H16	-2.673	0.918	-1.276	-2.2	-6.6	6.9
H17	0.265	-2.050	-0.352	-123.8	65.0	-24.8
H18	-0.750	-1.381	-1.687	-8.8	-29.5	34.3
H19	-1.459	-2.361	-0.403	-130.9	-132.0	21.2
H20	0.127	2.154	0.280	27.3	-96.7	10.3
H21	0.222	1.486	-1.322	22.7	-75.3	96.3
H22	2.114	0.349	-1.947	27.3	-3.0	190.0

## Br[C@@H]1C=CCC[C@@H]1c1ccncc1

Energy above the relaxed shape: 29.4 kJ/mol

atom	x (Å)	y (Å)	z (Å)	Fx (kJ/mol/Å)	Fy (kJ/mol/Å)	Fz (kJ/mol/Å)
Br1	2.136	-0.683	-1.461	-0.5	-0.1	0.0
C2	1.062	0.863	-0.854	-1.1	-1.5	0.9
C3	1.990	1.872	-0.271	0.4	0.9	0.8
C4	2.048	2.122	1.039	2.6	2.9	-1.0
C5	1.233	1.391	2.063	-3.6	-1.9	-0.5
C6	0.593	0.131	1.487	-0.8	0.4	3.0
C7	-0.030	0.441	0.132	0.6	6.6	-3.1
C8	-0.926	-0.633	-0.425	-18.1	-21.7	-12.1
C9	-1.905	-0.305	-1.360	-133.8	-48.6	-109.3
C10	-2.775	-1.286	-1.941	499.0	-153.4	471.2
N11	-2.616	-2.592	-1.541	-77.7	90.0	-86.4
C12	-1.677	-2.900	-0.645	-17.3	43.1	-23.1
C13	-0.820	-1.971	-0.064	0.6	5.0	-1.2
H14	0.622	1.217	-1.783	-0.4	0.4	-0.3
H15	2.629	2.406	-0.962	-0.4	-0.3	0.8
H16	2.720	2.894	1.395	-1.0	-1.6	-1.1
H17	0.458	2.061	2.450	1.2	-0.4	-0.6
H18	1.865	1.138	2.915	-0.2	-0.2	0.1
H19	-0.165	-0.256	2.169	0.6	0.0	-0.7
H20	1.354	-0.642	1.367	0.0	-0.5	-0.4
H21	-0.645	1.343	0.247	0.6	-1.2	0.3
H22	-2.044	0.720	-1.678	11.2	12.6	8.2
H23	-3.480	-1.062	-2.607	-260.6	71.1	-244.0
H24	-1.603	-3.946	-0.376	-3.2	-1.3	-2.5
H25	-0.081	-2.301	0.651	1.8	-0.5	1.5